# Computed bonds broken and formed (gas phase, 298.15 K, bond dissociation enthalpies in kJ/mol, from a machine-learned potential, ±2 kJ/mol)

C=CCC(=O)OCCO + ClCl -> OCCl + C=CCC(=O)OCCl
Broken: C-C in C=CCC(=O)OCCO 365.4, Cl-Cl in ClCl 242.0
Formed: C-Cl in OCCl 348.1, C-Cl in C=CCC(=O)OCCl 344.9
ΔH = 607.4 - 693.0 = -85.6 kJ/mol

C=CCC(=O)OCCl + S -> C=CCC(=O)OC(S)Cl + [H][H]
Broken: C-H in C=CCC(=O)OCCl 412.4, S-H in S 380.5
Formed: C-S in C=CCC(=O)OC(S)Cl 296.7, H-H in [H][H] 435.4
ΔH = 792.9 - 732.1 = 60.8 kJ/mol

C=CCC(=O)OCO + C -> CO + C=CCC(=O)OC
Broken: O-C in C=CCC(=O)OCO 421.5, C-H in C 438.0
Formed: O-C in CO 384.1, C-H in C=CCC(=O)OC 416.2
ΔH = 859.5 - 800.3 = 59.2 kJ/mol

C=CCOC(=O)CC=C + OO -> C=CCOO + C=CCC(=O)O
Broken: O-C in C=CCOC(=O)CC=C 418.1, O-O in OO 209.5
Formed: O-O in C=CCOO 186.7, C-O in C=CCC(=O)O 456.6
ΔH = 627.6 - 643.3 = -15.7 kJ/mol

C=CCOC(=O)CSC + [H][H] -> C=CCOC(=O)CS + C
Broken: S-C in C=CCOC(=O)CSC 316.9, H-H in [H][H] 435.4
Formed: S-H in C=CCOC(=O)CS 366.8, C-H in C 438.0
ΔH = 752.3 - 804.8 = -52.5 kJ/mol

CC(=O)CC(=O)OCS + C -> CS + COC(=O)CC(C)=O
Broken: S-C in CC(=O)CC(=O)OCS 314.5, C-H in C 438.0
Formed: S-C in CS 311.1, C-H in COC(=O)CC(C)=O 417.6
ΔH = 752.5 - 728.7 = 23.8 kJ/mol